Computed torsional energies (gas phase, the rest relaxed at each angle, atoms numbered as in the SMILES, hydrogens last, ±0.004 eV)

N#CC[SiH2]F:

C2-C3-Si4-F5 angle (degrees)  torsional energy (eV)
0                             0.128
15                            0.115
30                            0.083
45                            0.049
60                            0.029
75                            0.030
90                            0.048
105                           0.068
120                           0.076
135                           0.063
150                           0.036
165                           0.010
180                           0.000
195                           0.010
210                           0.036
225                           0.063
240                           0.076
255                           0.068
270                           0.048
285                           0.030
300                           0.029
315                           0.049
330                           0.083
345                           0.115

C=C[C@@H]1C[C@@H]1C#N:

C1-C2-C3-C4 angle (degrees)  torsional energy (eV)
0                            0.061
15                           0.072
30                           0.088
45                           0.114
60                           0.132
75                           0.130
90                           0.114
105                          0.097
120                          0.097
135                          0.117
150                          0.128
165                          0.105
180                          0.060
195                          0.020
210                          0.000
225                          0.004
240                          0.031
255                          0.072
270                          0.107
285                          0.114
300                          0.094
315                          0.066
330                          0.050
345                          0.051

CC(=O)Oc1ccccc1 (phenyl acetate):

C1-C2-O4-C5 angle (degrees)  torsional energy (eV)
0                            0.162
15                           0.170
30                           0.197
45                           0.240
60                           0.280
75                           0.318
90                           0.342
105                          0.327
120                          0.266
135                          0.177
150                          0.085
165                          0.021
180                          0.000
195                          0.021
210                          0.085
225                          0.177
240                          0.266
255                          0.327
270                          0.342
285                          0.318
300                          0.280
315                          0.240
330                          0.197
345                          0.170

N#CCCCl:

C2-C3-C4-Cl5 angle (degrees)  torsional energy (eV)
0                             0.265
15                            0.233
30                            0.157
45                            0.079
60                            0.035
75                            0.040
90                            0.085
105                           0.140
120                           0.164
135                           0.137
150                           0.077
165                           0.022
180                           0.000
195                           0.022
210                           0.077
225                           0.137
240                           0.164
255                           0.140
270                           0.085
285                           0.040
300                           0.035
315                           0.079
330                           0.157
345                           0.233